# Calculated conformers of CSCSCN(C)C (gas phase, atoms numbered as in the SMILES, hydrogens last, ±0.1 kcal/mol)

| conformer | shape | energy above the lowest (kcal/mol) |
| --- | --- | --- |
| 1 | C1-S2-C3-S4 -66°; S2-C3-S4-C5 -66°; C3-S4-C5-N6 -63°; S4-C5-N6-C7 164° | 0.00 |
| 2 | C1-S2-C3-S4 -65°; S2-C3-S4-C5 -62°; C3-S4-C5-N6 -94°; S4-C5-N6-C7 63° | 0.27 |
| 3 | C1-S2-C3-S4 -64°; S2-C3-S4-C5 -66°; C3-S4-C5-N6 132°; S4-C5-N6-C7 63° | 1.04 |
| 4 | C1-S2-C3-S4 -122°; S2-C3-S4-C5 59°; C3-S4-C5-N6 58°; S4-C5-N6-C7 69° | 2.22 |
| 5 | C1-S2-C3-S4 70°; S2-C3-S4-C5 -173°; C3-S4-C5-N6 96°; S4-C5-N6-C7 64° | 2.42 |